# Bond lengths and angles (calculated, isolated molecules, atoms numbered as in the SMILES, hydrogens last)

## O/N=C/c1ccccc1/C(Cl)=N\O

bond      length (Å)
O1-N2     1.397
N2=C3     1.277
C3-C4     1.465
C4:C5     1.399
C5:C6     1.384
C6:C7     1.393
C7:C8     1.385
C8:C9     1.396
C9-C10    1.478
C10-Cl11  1.727
C10=N12   1.275
N12-O13   1.398
C9:C4     1.401
O1-H14    0.960
C3-H15    1.085
C5-H16    1.080
C6-H17    1.081
C7-H18    1.080
C8-H19    1.081
O13-H20   0.961

angle        value (degrees)
O1-N2-C3     110.3
N2-C3-C4     120.0
C3-C4-C5     120.8
C3-C4-C9     120.5
C5-C4-C9     118.7
C4-C5-C6     120.8
C5-C6-C7     120.2
C6-C7-C8     119.7
C7-C8-C9     120.3
C8-C9-C10    118.2
C8-C9-C4     120.3
C10-C9-C4    121.5
C9-C10-Cl11  116.7
C9-C10-N12   128.3

## O/N=C\c1ccccc1/C(Cl)=N/O

bond      length (Å)
O1-N2     1.402
N2=C3     1.279
C3-C4     1.475
C4:C5     1.398
C5:C6     1.387
C6:C7     1.390
C7:C8     1.386
C8:C9     1.396
C9-C10    1.475
C10-Cl11  1.730
C10=N12   1.275
N12-O13   1.383
C9:C4     1.407
O1-H14    0.959
C3-H15    1.082
C5-H16    1.078
C6-H17    1.081
C7-H18    1.080
C8-H19    1.080
O13-H20   0.961

angle        value (degrees)
O1-N2-C3     112.9
N2-C3-C4     129.3
C3-C4-C5     120.4
C3-C4-C9     120.7
C5-C4-C9     118.6
C4-C5-C6     121.0
C5-C6-C7     120.1
C6-C7-C8     119.7
C7-C8-C9     120.6
C8-C9-C10    118.8
C8-C9-C4     119.9
C10-C9-C4    121.3
C9-C10-Cl11  117.8
C9-C10-N12   119.9

## O/N=C\c1ccccc1/C(Cl)=N\O

bond      length (Å)
O1-N2     1.399
N2=C3     1.280
C3-C4     1.470
C4:C5     1.400
C5:C6     1.388
C6:C7     1.390
C7:C8     1.387
C8:C9     1.393
C9-C10    1.479
C10-Cl11  1.728
C10=N12   1.275
N12-O13   1.396
C9:C4     1.407
O1-H14    0.959
C3-H15    1.083
C5-H16    1.076
C6-H17    1.081
C7-H18    1.080
C8-H19    1.081
O13-H20   0.960

angle        value (degrees)
O1-N2-C3     113.6
N2-C3-C4     131.5
C3-C4-C5     123.3
C3-C4-C9     118.4
C5-C4-C9     118.2
C4-C5-C6     120.8
C5-C6-C7     120.5
C6-C7-C8     119.5
C7-C8-C9     120.3
C8-C9-C10    117.8
C8-C9-C4     120.6
C10-C9-C4    121.6
C9-C10-Cl11  116.7
C9-C10-N12   128.5

## C=C[C@@H](OC)O/C=C/Cl

bond    length (Å)
C1=C2   1.330
C2-C3   1.498
C3-O4   1.384
O4-C5   1.420
C3-O6   1.430
O6-C7   1.363
C7=C8   1.330
C8-Cl9  1.725
C1-H10  1.080
C1-H11  1.080
C2-H12  1.083
C3-H13  1.094
C5-H14  1.085
C5-H15  1.093
C5-H16  1.090
C7-H17  1.081
C8-H18  1.077

angle      value (degrees)
C1-C2-C3   124.3
C2-C3-O4   109.9
C2-C3-O6   111.0
O4-C3-O6   111.8
C3-O4-C5   112.8
C3-O6-C7   114.3
O6-C7-C8   120.0
C7-C8-Cl9  120.8

## CC(=O)[C@@H]1CCCC[C@H]1Br

bond     length (Å)
C1-C2    1.501
C2=O3    1.211
C2-C4    1.523
C4-C5    1.537
C5-C6    1.523
C6-C7    1.524
C7-C8    1.528
C8-C9    1.516
C9-Br10  1.963
C9-C4    1.518
C1-H11   1.092
C1-H12   1.091
C1-H13   1.085
C4-H14   1.093
C5-H15   1.092
C5-H16   1.092
C6-H17   1.090
C6-H18   1.094
C7-H19   1.090
C7-H20   1.094
C8-H21   1.089
C8-H22   1.093
C9-H23   1.088

angle       value (degrees)
C1-C2-O3    122.7
C1-C2-C4    117.1
O3-C2-C4    120.2
C2-C4-C5    108.5
C2-C4-C9    110.8
C5-C4-C9    109.5
C4-C5-C6    111.6
C5-C6-C7    110.7
C6-C7-C8    110.8
C7-C8-C9    110.2
C8-C9-Br10  109.3
C8-C9-C4    112.6
Br10-C9-C4  109.2

## CO[C@@H]1C=C1c1ccc(F)cc1

bond     length (Å)
C1-O2    1.411
O2-C3    1.404
C3-C4    1.489
C4=C5    1.308
C5-C6    1.444
C6:C7    1.398
C7:C8    1.386
C8:C9    1.385
C9-F10   1.342
C9:C11   1.383
C11:C12  1.389
C5-C3    1.471
C12:C6   1.396
C1-H13   1.086
C1-H14   1.094
C1-H15   1.094
C3-H16   1.090
C4-H17   1.074
C7-H18   1.081
C8-H19   1.080
C11-H20  1.079
C12-H21  1.081

angle      value (degrees)
C1-O2-C3   111.3
O2-C3-C4   120.4
O2-C3-C5   117.7
C4-C3-C5   52.4
C3-C4-C5   63.1
C4-C5-C6   151.6
C4-C5-C3   64.5
C6-C5-C3   143.9
C5-C6-C7   120.9
C5-C6-C12  119.6
C7-C6-C12  119.5
C6-C7-C8   120.6
C7-C8-C9   118.4
C8-C9-F10  118.6